# Bonds broken and formed, computed (isolated molecules, 298.15 K, bond dissociation enthalpies in kJ/mol, ±2 kJ/mol)

C#CCC(=O)OCCC + bromine (BrBr) → bromoacetylene (C#CBr) + CCCOC(=O)CBr: ΔH 24 kJ/mol
  broken: C-C in C#CCC(=O)OCCC 497, Br-Br in bromine (BrBr) 192
  formed: C-Br in bromoacetylene (C#CBr) 399, C-Br in CCCOC(=O)CBr 266

C#Cc1cc(CN)on1 + hydrogen peroxide (OO) → hydroxyacetylene (C#CO) + NCc1cc(O)no1: ΔH -200 kJ/mol
  broken: C-C in C#Cc1cc(CN)on1 592, O-O in hydrogen peroxide (OO) 210
  formed: C-O in hydroxyacetylene (C#CO) 512, C-O in NCc1cc(O)no1 490

C=CC1CCNC(=O)C1 + bromine (BrBr) → C=CBr + O=C1CC(Br)CCN1: ΔH -20 kJ/mol
  broken: C-C in C=CC1CCNC(=O)C1 416, Br-Br in bromine (BrBr) 192
  formed: C-Br in C=CBr 334, C-Br in O=C1CC(Br)CCN1 294

C=CC1CC1CN + ammonia (N) → NCC1CC1N + ethylene (C=C): ΔH 48 kJ/mol
  broken: C-C in C=CC1CC1CN 461, N-H in ammonia (N) 449
  formed: C-N in NCC1CC1N 400, C-H in ethylene (C=C) 462

O=C(F)Cc1ccco1 + ammonia (N) → NC(=O)Cc1ccco1 + hydrogen fluoride (F): ΔH -34 kJ/mol
  broken: C-F in O=C(F)Cc1ccco1 508, N-H in ammonia (N) 449
  formed: C-N in NC(=O)Cc1ccco1 421, F-H in hydrogen fluoride (F) 570

FC(Cl)OC(F)(F)F + methane (C) → fluoromethane (CF) + FC(F)(F)OCCl: ΔH 41 kJ/mol
  broken: F-C in FC(Cl)OC(F)(F)F 478, C-H in methane (C) 438
  formed: F-C in fluoromethane (CF) 461, C-H in FC(F)(F)OCCl 414

O=CCC=CC1CO1 + chlorine (ClCl) → O=CCC=CC1(Cl)CO1 + hydrogen chloride (Cl): ΔH -129 kJ/mol
  broken: C-H in O=CCC=CC1CO1 387, Cl-Cl in chlorine (ClCl) 242
  formed: C-Cl in O=CCC=CC1(Cl)CO1 327, H-Cl in hydrogen chloride (Cl) 431

NCC(O)C(=O)CBr + water (O) → NCO + O=C(CO)CBr: ΔH 55 kJ/mol
  broken: C-C in NCC(O)C(=O)CBr 279, O-H in water (O) 496
  formed: C-O in NCO 387, C-H in O=C(CO)CBr 333